Bonds broken and formed (calculated, gas phase, 298.15 K, bond dissociation enthalpies in kJ/mol, machine-learned potential, ±2 kJ/mol)

CCCC(=O)CC1CC1 + [H][H] -> CCC(=O)CC1CC1 + C: ΔH -53.0 kJ/mol
  broken: C-C in CCCC(=O)CC1CC1 374.6, H-H in [H][H] 435.4
  formed: C-H in CCC(=O)CC1CC1 425.0, C-H in C 438.0

CCCC(=O)CC=O + ClCl -> CCCCl + O=CCC(=O)Cl: ΔH -107.8 kJ/mol
  broken: C-C in CCCC(=O)CC=O 354.5, Cl-Cl in ClCl 242.0
  formed: C-Cl in CCCCl 356.2, C-Cl in O=CCC(=O)Cl 348.1

CCCC(=O)CN=[N+]=[N-] + CCl -> C + CCC(Cl)C(=O)CN=[N+]=[N-]: ΔH -13.8 kJ/mol
  broken: H-C in CCCC(=O)CN=[N+]=[N-] 384.2, C-Cl in CCl 349.7
  formed: H-C in C 438.0, C-Cl in CCC(Cl)C(=O)CN=[N+]=[N-] 309.7

CCCC(=O)COC + OO -> CCCC(=O)C(O)OC + O: ΔH -304.8 kJ/mol
  broken: C-H in CCCC(=O)COC 352.8, O-O in OO 209.5
  formed: C-O in CCCC(=O)C(O)OC 370.7, H-O in O 496.4

CCCC(=O)COC(C)=O + O -> CC(=O)OCC(=O)CO + CC: ΔH 50.5 kJ/mol
  broken: C-C in CCCC(=O)COC(C)=O 351.6, O-H in O 496.4
  formed: C-O in CC(=O)OCC(=O)CO 374.7, C-H in CC 422.8

CCCC(=O)C[N+](=O)[O-] + S -> O=C(CS)C[N+](=O)[O-] + CC: ΔH 26.5 kJ/mol
  broken: C-C in CCCC(=O)C[N+](=O)[O-] 349.2, S-H in S 380.5
  formed: C-S in O=C(CS)C[N+](=O)[O-] 280.4, C-H in CC 422.8